**Conformers, calculated (isolated molecules, atoms numbered as in the SMILES, hydrogens last, ±0.1 kcal/mol)**

COC[C@H]1O[C@@H]1c1ccc(OC)cc1

conformer: shape | relative energy (kcal/mol)
- 1: C1-O2-C3-C4 -69°; O2-C3-C4-O5 88°; O5-C6-C7-C8 160°; C9-C10-O11-C12 -179° | 0.00
- 2: C1-O2-C3-C4 90°; O2-C3-C4-O5 -49°; O5-C6-C7-C8 -23°; C9-C10-O11-C12 -180° | 0.45
- 3: C1-O2-C3-C4 -178°; O2-C3-C4-O5 -166°; O5-C6-C7-C8 159°; C9-C10-O11-C12 0° | 0.50
- 4: C1-O2-C3-C4 -179°; O2-C3-C4-O5 -164°; O5-C6-C7-C8 -18°; C9-C10-O11-C12 1° | 0.52
- 5: C1-O2-C3-C4 -177°; O2-C3-C4-O5 87°; O5-C6-C7-C8 160°; C9-C10-O11-C12 -179° | 0.57

COC[C@H]1O[C@H]1c1ccco1

- 1: C1-O2-C3-C4 73°; O2-C3-C4-O5 -169°; O5-C6-C7-C8 1° | 0.00
- 2: C1-O2-C3-C4 -72°; O2-C3-C4-O5 87°; O5-C6-C7-C8 -2° | 0.43
- 3: C1-O2-C3-C4 178°; O2-C3-C4-O5 -168°; O5-C6-C7-C8 2° | 0.52
- 4: C1-O2-C3-C4 -179°; O2-C3-C4-O5 85°; O5-C6-C7-C8 0° | 0.74
- 5: C1-O2-C3-C4 75°; O2-C3-C4-O5 -168°; O5-C6-C7-C8 -146° | 1.28